# Calculated conformers (isolated molecules, atoms numbered as in the SMILES, hydrogens last, from a machine-learned potential, ±0.1 kcal/mol)

## COCC1=NNCC1

conformer: shape, relative energy (kcal/mol)
1: C1-O2-C3-C4 69°; O2-C3-C4-N5 -118°, 0.00
2: C1-O2-C3-C4 69°; O2-C3-C4-N5 -128°, 0.04
3: C1-O2-C3-C4 179°; O2-C3-C4-N5 134°, 0.32
4: C1-O2-C3-C4 -179°; O2-C3-C4-N5 -126°, 0.79

## COc1ccc(C2=NNCC2)cc1

1: C1-O2-C3-C4 0°; C5-C6-C7-N8 176°, 0.00
2: C1-O2-C3-C4 0°; C5-C6-C7-N8 -5°, 0.16